**Conformers (computed, isolated molecules, atoms numbered as in the SMILES, hydrogens last, machine-learned potential, ±0.1 kcal/mol)**

**CC(=O)[C@@H]1CCC[C@H]2CCCNCC[C@]2(C(=O)c2nn[nH]n2)N1**

conformer,shape,ΔE (kcal/mol)
1,C1-C2-C4-C5 -52°; C14-C15-C16-O17 146°; C15-C16-C18-N19 4°; hydrogen bond N23-H···O3 2.10 Å,0.00
2,C1-C2-C4-C5 -52°; C14-C15-C16-O17 146°; C15-C16-C18-N19 176°; hydrogen bond N23-H···O3 2.10 Å,0.13
3,C1-C2-C4-C5 94°; C14-C15-C16-O17 143°; C15-C16-C18-N19 -19°; hydrogen bond N23-H···N19 2.29 Å,2.58
4,C1-C2-C4-C5 66°; C14-C15-C16-O17 141°; C15-C16-C18-N19 -9°; hydrogen bond N23-H···N19 2.29 Å,3.37
5,C1-C2-C4-C5 -52°; C14-C15-C16-O17 148°; C15-C16-C18-N19 170°; hydrogen bond N23-H···O3 2.09 Å,3.86

**CO/C(CC(N)=O)=N\CC(C)(C)C**

conformer,shape,ΔE (kcal/mol)
1,C1-O2-C3-C4 -3°; O2-C3-C4-C5 -86°; C3-C4-C5-N6 -58°; C4-C5-N6-H19 11°; C3-N8-C9-C10 177°,0.00
2,C1-O2-C3-C4 4°; O2-C3-C4-C5 84°; C3-C4-C5-N6 57°; C4-C5-N6-H19 -10°; C3-N8-C9-C10 174°,0.05
3,C1-O2-C3-C4 3°; O2-C3-C4-C5 -174°; C3-C4-C5-N6 -13°; C4-C5-N6-H19 178°; C3-N8-C9-C10 -179°; hydrogen bond N6-H···N8 1.91 Å,0.33
4,C1-O2-C3-C4 0°; O2-C3-C4-C5 89°; C3-C4-C5-N6 64°; C4-C5-N6-H19 -172°; C3-N8-C9-C10 -106°,0.70